Calculated effects of one substituent (isolated molecules, 298.15 K, ±0.5 kcal/mol)

Bond dissociation enthalpy

| substituent | molecule | product | bond dissociation enthalpy (kcal/mol) |
| --- | --- | --- | --- |
| trifluoromethyl | OCc1cc(C(F)(F)F)on1 | OCc1[c]c(C(F)(F)F)on1 + [H] | 123.0 |
| phenyl | OCc1cc(-c2ccccc2)on1 | OCc1[c]c(-c2ccccc2)on1 + [H] | 121.3 |
| bromo | OCc1cc(Br)on1 | OCc1[c]c(Br)on1 + [H] | 122.8 |
| ethynyl | C#Cc1cc(CO)no1 | C#Cc1[c]c(CO)no1 + [H] | 122.3 |
| benzyl | OCc1cc(Cc2ccccc2)on1 | OCc1[c]c(Cc2ccccc2)on1 + [H] | 121.8 |
| acetyl | CC(=O)c1cc(CO)no1 | CC(=O)c1[c]c(CO)no1 + [H] | 122.8 |
| methoxycarbonyl | COC(=O)c1cc(CO)no1 | COC(=O)c1[c]c(CO)no1 + [H] | 122.8 |
| methyl | Cc1cc(CO)no1 | Cc1[c]c(CO)no1 + [H] | 121.4 |
| cyclopropyl | OCc1cc(C2CC2)on1 | OCc1[c]c(C2CC2)on1 + [H] | 121.5 |
| acetoxy | CC(=O)Oc1cc(CO)no1 | CC(=O)Oc1[c]c(CO)no1 + [H] | 122.2 |
| methoxy | COc1cc(CO)no1 | COc1[c]c(CO)no1 + [H] | 122.2 |
| carboxy | O=C(O)c1cc(CO)no1 | O=C(O)c1[c]c(CO)no1 + [H] | 122.6 |

| substituent | molecule | product | bond dissociation enthalpy (kcal/mol) |
| --- | --- | --- | --- |
| aminomethyl | CS(=O)(=O)NC(=O)NCN | CS([NH])(=O)=O + NCN[C]=O | 95.3 |
| H | CS(=O)(=O)NC(N)=O | CS([NH])(=O)=O + N[C]=O | 95.5 |
| 2-furyl | CS(=O)(=O)NC(=O)Nc1ccco1 | CS([NH])(=O)=O + O=[C]Nc1ccco1 | 95.7 |
| acetamido | CC(=O)NNC(=O)NS(C)(=O)=O | CC(=O)NN[C]=O + CS([NH])(=O)=O | 99.2 |
| vinyl | C=CNC(=O)NS(C)(=O)=O | C=CN[C]=O + CS([NH])(=O)=O | 96.0 |
| allyl | C=CCNC(=O)NS(C)(=O)=O | C=CCN[C]=O + CS([NH])(=O)=O | 95.5 |
| propargyl | C#CCNC(=O)NS(C)(=O)=O | C#CCN[C]=O + CS([NH])(=O)=O | 95.5 |

Proton affinity

| substituent | molecule | product | proton affinity (kcal/mol) |
| --- | --- | --- | --- |
| vinyl | C=CCOC(=O)C(O)Cc1ccccc1 | C=CC[OH+]C(=O)C(O)Cc1ccccc1 | 190.2 |
| acetyl | CC(=O)COC(=O)C(O)Cc1ccccc1 | CC(=O)C[OH+]C(=O)C(O)Cc1ccccc1 | 192.0 |
| carboxy | O=C(O)COC(=O)C(O)Cc1ccccc1 | O=C(O)C[OH+]C(=O)C(O)Cc1ccccc1 | 187.9 |
| methylthio | CSCOC(=O)C(O)Cc1ccccc1 | CSC[OH+]C(=O)C(O)Cc1ccccc1 | 191.8 |
| ethynyl | C#CCOC(=O)C(O)Cc1ccccc1 | C#CC[OH+]C(=O)C(O)Cc1ccccc1 | 187.3 |
| H | COC(=O)C(O)Cc1ccccc1 | C[OH+]C(=O)C(O)Cc1ccccc1 | 186.7 |
| formyl | O=CCOC(=O)C(O)Cc1ccccc1 | O=CC[OH+]C(=O)C(O)Cc1ccccc1 | 189.1 |
| cyclopropyl | O=C(OCC1CC1)C(O)Cc1ccccc1 | O=C([OH+]CC1CC1)C(O)Cc1ccccc1 | 192.9 |
| ethyl | CCCOC(=O)C(O)Cc1ccccc1 | CCC[OH+]C(=O)C(O)Cc1ccccc1 | 191.0 |
| nitro | O=C(OC[N+](=O)[O-])C(O)Cc1ccccc1 | O=C([OH+]C[N+](=O)[O-])C(O)Cc1ccccc1 | 178.8 |
| methoxy | COCOC(=O)C(O)Cc1ccccc1 | COC[OH+]C(=O)C(O)Cc1ccccc1 | 188.6 |
| fluoro | O=C(OCF)C(O)Cc1ccccc1 | O=C([OH+]CF)C(O)Cc1ccccc1 | 181.5 |